Calculated positions (Å) and forces (eV/Å, ±0.009), a distorted molecule. Atoms in the order of the SMILES, hydrogens last

## O=C1[C@H](c2cccs2)CC[C@H]1[C@H]1CO1

Energy above the relaxed shape: 11.774 eV

26
positions, forces
O -0.228 2.099 -0.315 0.172 2.465 -0.500
C -0.325 0.994 0.037 -2.208 -5.390 1.634
C 0.580 -0.172 0.058 10.477 4.842 0.064
C 2.005 0.207 -1.084 -7.791 0.310 1.919
C 1.489 0.920 -2.160 17.291 -11.441 2.647
C 2.718 0.794 -3.109 -1.268 0.530 1.664
C 3.768 0.147 -2.601 3.112 -2.531 0.437
S 3.458 -0.595 -1.068 -0.007 0.412 -0.205
C 0.122 -1.496 -0.003 -2.926 -5.772 -1.646
C -1.078 -1.443 0.927 2.834 6.762 -1.805
C -1.613 0.206 0.641 7.816 -9.672 -15.953
C -2.216 0.654 1.554 -11.505 13.399 18.833
C -2.952 0.105 2.729 0.290 7.552 1.517
O -1.624 0.690 2.986 -0.738 -2.193 -0.970
H 1.392 0.114 0.985 -2.735 -1.049 -1.574
H 0.907 1.478 -2.447 -11.637 9.733 -3.956
H 2.967 1.253 -4.002 -0.585 1.170 -1.878
H 4.818 -0.181 -2.941 -2.007 1.178 -0.209
H -0.202 -1.875 -1.086 0.463 1.359 1.845
H 0.694 -2.428 0.304 0.395 1.811 -0.103
H -1.718 -2.127 1.136 -5.343 -4.651 -1.369
H -0.792 -1.562 1.918 2.009 1.502 2.269
H -2.408 0.147 -0.222 1.606 -0.114 0.820
H -2.585 1.915 1.633 0.971 -3.386 -1.491
H -3.741 0.703 3.442 1.515 -0.783 -2.548
H -3.230 -0.811 2.860 -0.203 -6.039 0.556